A distorted molecule, calculated positions (Å) and forces (eV/Å, ±0.009). Atoms in the order of the SMILES, hydrogens last

C#CCCN(C=O)CO:

Energy above the relaxed shape: 3.738 eV

18
positions, forces
C 2.640 0.961 -0.444 2.452 2.178 -0.880
C 2.106 -0.094 -0.248 -3.312 -2.306 -0.075
C 1.059 -1.267 -0.114 5.809 -0.279 3.256
C -0.254 -1.085 -0.703 2.086 -2.333 -6.760
N -1.060 -0.092 -0.232 1.959 0.908 -1.778
C -0.810 1.115 -0.716 -2.594 6.098 -0.591
O -1.264 2.210 -0.265 0.898 -2.474 0.811
C -1.319 -0.105 1.089 -10.080 1.916 0.103
O -0.643 0.424 2.019 4.712 -2.110 4.393
H 3.381 1.752 -0.732 -1.432 -1.188 0.663
H 1.727 -2.190 -0.514 -2.186 1.775 0.913
H 0.975 -1.339 1.055 0.150 -0.392 -2.049
H -0.724 -2.043 -0.785 -0.700 -0.566 0.589
H 0.011 -0.948 -1.919 -1.038 0.212 2.881
H -0.433 1.362 -1.672 1.190 -1.569 -1.327
H -1.675 -0.999 1.417 -0.482 -3.043 0.457
H -2.420 0.548 1.086 2.097 -1.623 -0.033
H -0.555 1.301 1.908 0.474 4.797 -0.570

Bond to hydrogen, length, relaxed length, force on H away from its neighbour:
C1–H10 1.121 1.062 -1.954
C3–H11 1.208 1.092 -2.868
C3–H12 1.174 1.090 -2.027
C4–H13 1.070 1.090 0.769
C4–H14 1.252 1.090 -2.995
C6–H15 1.057 1.097 1.258
C8–H16 1.017 1.087 2.992
C8–H17 1.280 1.090 -2.631
O9–H18 0.888 0.963 4.854